# Bonds broken and formed, calculated (gas phase, 298.15 K, bond dissociation enthalpies in kcal/mol, from a machine-learned potential, ±0.5 kcal/mol)

CC(N=O)C(N)=O + Cl -> CC(Cl)(N=O)C(N)=O + [H][H]; broken C-H in CC(N=O)C(N)=O 65.4, Cl-H in Cl 103.0; formed C-Cl in CC(Cl)(N=O)C(N)=O 47.9, H-H in [H][H] 104.1; ΔH 168.4 - 152.0 = 16.4 kcal/mol